Tree of single atoms of F and Li, Li6F6, computed:

Start (Å):
F 0.07 -0.00 -0.07
Li 0.13 1.62 -0.01
F 0.00 3.30 -0.04
Li -0.03 5.06 -0.04
F -0.13 6.58 0.01
Li 0.06 8.32 -0.07
F -3.57 3.57 -0.10
Li -1.86 2.91 -0.03
F 1.91 3.10 0.08
Li 3.63 3.51 -0.06
F -2.35 6.57 0.06
Li 2.34 6.60 -0.02

Relaxed: Li6F6
Energy released: 14.5 eV, ±2%